# Enthalpies of homolysis, calculated (isolated molecules, 298.15 K, ±0.4 kcal/mol)

## NCCC(=S)[N+](=O)[O-]

{"bond": "C-N", "radicals_formed": "NCC[C]=S + O=[N+][O-]", "enthalpy_of_homolysis_kcal_per_mol": 49.4}
{"bond": "C-C", "radicals_formed": "[CH2]N + [CH2]C(=S)[N+](=O)[O-]", "enthalpy_of_homolysis_kcal_per_mol": 64.7}
{"bond": "C-H", "radicals_formed": "NC[CH]C(=S)[N+](=O)[O-] + [H] (hydrogen atom)", "enthalpy_of_homolysis_kcal_per_mol": 80.9}
{"bond": "C-H", "radicals_formed": "N[CH]CC(=S)[N+](=O)[O-] + [H] (hydrogen atom)", "enthalpy_of_homolysis_kcal_per_mol": 81.4}
{"bond": "C-N", "radicals_formed": "[NH2] (amino radical) + [CH2]CC(=S)[N+](=O)[O-]", "enthalpy_of_homolysis_kcal_per_mol": 86.9}
{"bond": "C-C", "radicals_formed": "[CH2]CN + O=[N+]([O-])[C]=S", "enthalpy_of_homolysis_kcal_per_mol": 90.6}
{"bond": "N-H", "radicals_formed": "[NH]CCC(=S)[N+](=O)[O-] + [H] (hydrogen atom)", "enthalpy_of_homolysis_kcal_per_mol": 100.9}

## CC(=O)NCC#N

{"bond": "C-H", "radicals_formed": "CC(=O)N[CH]C#N + [H] (hydrogen atom)", "enthalpy_of_homolysis_kcal_per_mol": 84.6}
{"bond": "C-N", "radicals_formed": "CC([NH])=O + [CH2]C#N", "enthalpy_of_homolysis_kcal_per_mol": 84.9}
{"bond": "C-C", "radicals_formed": "[CH3] (methyl radical) + N#CCN[C]=O", "enthalpy_of_homolysis_kcal_per_mol": 89.9}
{"bond": "C-N", "radicals_formed": "C[C]=O (acetyl radical) + N#CC[NH]", "enthalpy_of_homolysis_kcal_per_mol": 96.2}
{"bond": "C-H", "radicals_formed": "[CH2]C(=O)NCC#N + [H] (hydrogen atom)", "enthalpy_of_homolysis_kcal_per_mol": 98.7}
{"bond": "N-H", "radicals_formed": "CC(=O)[N]CC#N + [H] (hydrogen atom)", "enthalpy_of_homolysis_kcal_per_mol": 108.5}
{"bond": "C-C", "radicals_formed": "[CH2]NC(C)=O + [C]#N", "enthalpy_of_homolysis_kcal_per_mol": 110.3}